Calculated enthalpies of homolysis (gas phase, 298.15 K, ±0.5 kcal/mol)

C=Cc1ccc(C(C)(C)C)nn1

{"bond": "C-C", "radicals_formed": "[CH]=C + CC(C)(C)c1cc[c]nn1", "enthalpy_of_homolysis_kcal_per_mol": 113.8}
{"bond": "C-C", "radicals_formed": "C=Cc1cc[c]nn1 + C[C](C)C", "enthalpy_of_homolysis_kcal_per_mol": 97.9}
{"bond": "C-C", "radicals_formed": "C=Cc1ccc([C](C)C)nn1 + [CH3]", "enthalpy_of_homolysis_kcal_per_mol": 75.3}
{"bond": "C-H", "radicals_formed": "[CH]=Cc1ccc(C(C)(C)C)nn1 + [H]", "enthalpy_of_homolysis_kcal_per_mol": 111.0}
{"bond": "C-H", "radicals_formed": "C=[C]c1ccc(C(C)(C)C)nn1 + [H]", "enthalpy_of_homolysis_kcal_per_mol": 106.5}
{"bond": "C-H", "radicals_formed": "C=Cc1[c]cc(C(C)(C)C)nn1 + [H]", "enthalpy_of_homolysis_kcal_per_mol": 109.7}
{"bond": "C-H", "radicals_formed": "C=Cc1c[c]c(C(C)(C)C)nn1 + [H]", "enthalpy_of_homolysis_kcal_per_mol": 110.0}
{"bond": "C-H", "radicals_formed": "[CH2]C(C)(C)c1ccc(C=C)nn1 + [H]", "enthalpy_of_homolysis_kcal_per_mol": 102.3}

O=C(c1ccccc1)C1CC1

{"bond": "C-C", "radicals_formed": "O=[C]C1CC1 + [c]1ccccc1", "enthalpy_of_homolysis_kcal_per_mol": 97.9}
{"bond": "C-C", "radicals_formed": "O=[C]c1ccccc1 + [CH]1CC1", "enthalpy_of_homolysis_kcal_per_mol": 95.3}
{"bond": "C-H", "radicals_formed": "O=C(c1[c]cccc1)C1CC1 + [H]", "enthalpy_of_homolysis_kcal_per_mol": 111.0}
{"bond": "C-H", "radicals_formed": "O=C(c1c[c]ccc1)C1CC1 + [H]", "enthalpy_of_homolysis_kcal_per_mol": 112.7}
{"bond": "C-H", "radicals_formed": "O=C(c1cc[c]cc1)C1CC1 + [H]", "enthalpy_of_homolysis_kcal_per_mol": 112.8}
{"bond": "C-H", "radicals_formed": "O=C([C]1CC1)c1ccccc1 + [H]", "enthalpy_of_homolysis_kcal_per_mol": 104.7}
{"bond": "C-H", "radicals_formed": "O=C(c1ccccc1)C1[CH]C1 + [H]", "enthalpy_of_homolysis_kcal_per_mol": 109.2}

NCCCCCCC(N)=O

{"bond": "C-N", "radicals_formed": "[NH2] + [CH2]CCCCCC(N)=O", "enthalpy_of_homolysis_kcal_per_mol": 84.9}
{"bond": "C-C", "radicals_formed": "[CH2]N + [CH2]CCCCC(N)=O", "enthalpy_of_homolysis_kcal_per_mol": 81.4}
{"bond": "C-C", "radicals_formed": "[CH2]CN + [CH2]CCCC(N)=O", "enthalpy_of_homolysis_kcal_per_mol": 88.8}
{"bond": "C-C", "radicals_formed": "[CH2]CCN + [CH2]CCC(N)=O", "enthalpy_of_homolysis_kcal_per_mol": 88.7}
{"bond": "C-C", "radicals_formed": "[CH2]CCCN + [CH2]CC(N)=O", "enthalpy_of_homolysis_kcal_per_mol": 89.0}
{"bond": "C-C", "radicals_formed": "[CH2]CCCCN + [CH2]C(N)=O", "enthalpy_of_homolysis_kcal_per_mol": 86.0}
{"bond": "C-C", "radicals_formed": "[CH2]CCCCCN + N[C]=O", "enthalpy_of_homolysis_kcal_per_mol": 87.5}
{"bond": "C-N", "radicals_formed": "NCCCCCC[C]=O + [NH2]", "enthalpy_of_homolysis_kcal_per_mol": 98.2}
{"bond": "N-H", "radicals_formed": "[NH]CCCCCCC(N)=O + [H]", "enthalpy_of_homolysis_kcal_per_mol": 99.5}
{"bond": "C-H", "radicals_formed": "N[CH]CCCCCC(N)=O + [H]", "enthalpy_of_homolysis_kcal_per_mol": 92.2}
{"bond": "C-H", "radicals_formed": "NC[CH]CCCCC(N)=O + [H]", "enthalpy_of_homolysis_kcal_per_mol": 98.4}
{"bond": "C-H", "radicals_formed": "NCC[CH]CCCC(N)=O + [H]", "enthalpy_of_homolysis_kcal_per_mol": 97.2}
{"bond": "C-H", "radicals_formed": "NCCC[CH]CCC(N)=O + [H]", "enthalpy_of_homolysis_kcal_per_mol": 98.5}
{"bond": "C-H", "radicals_formed": "NCCCC[CH]CC(N)=O + [H]", "enthalpy_of_homolysis_kcal_per_mol": 96.8}
{"bond": "C-H", "radicals_formed": "NCCCCC[CH]C(N)=O + [H]", "enthalpy_of_homolysis_kcal_per_mol": 93.3}
{"bond": "N-H", "radicals_formed": "[NH]C(=O)CCCCCCN + [H]", "enthalpy_of_homolysis_kcal_per_mol": 112.1}

CC1CCC(C(F)(F)F)C(C2CC2)C1

{"bond": "C-C", "radicals_formed": "[CH3] + FC(F)(F)C1CC[CH]CC1C1CC1", "enthalpy_of_homolysis_kcal_per_mol": 89.5}
{"bond": "C-C", "radicals_formed": "CC1CC[CH]C(C2CC2)C1 + F[C](F)F", "enthalpy_of_homolysis_kcal_per_mol": 99.4}
{"bond": "C-F", "radicals_formed": "CC1CCC([C](F)F)C(C2CC2)C1 + [F]", "enthalpy_of_homolysis_kcal_per_mol": 127.6}
{"bond": "C-C", "radicals_formed": "CC1C[CH]C(C(F)(F)F)CC1 + [CH]1CC1", "enthalpy_of_homolysis_kcal_per_mol": 97.1}
{"bond": "C-H", "radicals_formed": "[CH2]C1CCC(C(F)(F)F)C(C2CC2)C1 + [H]", "enthalpy_of_homolysis_kcal_per_mol": 102.2}
{"bond": "C-H", "radicals_formed": "C[C]1CCC(C(F)(F)F)C(C2CC2)C1 + [H]", "enthalpy_of_homolysis_kcal_per_mol": 97.4}
{"bond": "C-H", "radicals_formed": "CC1[CH]CC(C(F)(F)F)C(C2CC2)C1 + [H]", "enthalpy_of_homolysis_kcal_per_mol": 99.5}
{"bond": "C-H", "radicals_formed": "CC1C[CH]C(C(F)(F)F)C(C2CC2)C1 + [H]", "enthalpy_of_homolysis_kcal_per_mol": 99.6}
{"bond": "C-H", "radicals_formed": "CC1CC[C](C(F)(F)F)C(C2CC2)C1 + [H]", "enthalpy_of_homolysis_kcal_per_mol": 98.7}
{"bond": "C-H", "radicals_formed": "CC1CCC(C(F)(F)F)[C](C2CC2)C1 + [H]", "enthalpy_of_homolysis_kcal_per_mol": 95.8}
{"bond": "C-H", "radicals_formed": "CC1CCC(C(F)(F)F)C([C]2CC2)C1 + [H]", "enthalpy_of_homolysis_kcal_per_mol": 106.2}
{"bond": "C-H", "radicals_formed": "CC1CCC(C(F)(F)F)C(C2[CH]C2)C1 + [H]", "enthalpy_of_homolysis_kcal_per_mol": 108.8}
{"bond": "C-H", "radicals_formed": "CC1[CH]C(C2CC2)C(C(F)(F)F)CC1 + [H]", "enthalpy_of_homolysis_kcal_per_mol": 99.7}

C=Cc1nc2ccc(C=O)cc2[nH]1

{"bond": "C-C", "radicals_formed": "[CH]=C + O=Cc1ccc2n[c][nH]c2c1", "enthalpy_of_homolysis_kcal_per_mol": 122.4}
{"bond": "C-C", "radicals_formed": "C=Cc1nc2cc[c]cc2[nH]1 + [CH]=O", "enthalpy_of_homolysis_kcal_per_mol": 100.7}
{"bond": "C-H", "radicals_formed": "[CH]=Cc1nc2ccc(C=O)cc2[nH]1 + [H]", "enthalpy_of_homolysis_kcal_per_mol": 110.8}
{"bond": "C-H", "radicals_formed": "C=[C]c1nc2ccc(C=O)cc2[nH]1 + [H]", "enthalpy_of_homolysis_kcal_per_mol": 107.0}
{"bond": "C-H", "radicals_formed": "C=Cc1nc2[c]cc(C=O)cc2[nH]1 + [H]", "enthalpy_of_homolysis_kcal_per_mol": 115.0}
{"bond": "C-H", "radicals_formed": "C=Cc1nc2c[c]c(C=O)cc2[nH]1 + [H]", "enthalpy_of_homolysis_kcal_per_mol": 113.8}
{"bond": "C-H", "radicals_formed": "C=Cc1nc2ccc([C]=O)cc2[nH]1 + [H]", "enthalpy_of_homolysis_kcal_per_mol": 91.1}
{"bond": "C-H", "radicals_formed": "C=Cc1nc2ccc(C=O)[c]c2[nH]1 + [H]", "enthalpy_of_homolysis_kcal_per_mol": 114.6}
{"bond": "N-H", "radicals_formed": "C=CC1=Nc2ccc(C=O)cc2[N]1 + [H]", "enthalpy_of_homolysis_kcal_per_mol": 97.6}

C=CC(F)OC(=O)CCN

{"bond": "C-C", "radicals_formed": "[CH]=C + NCCC(=O)O[CH]F", "enthalpy_of_homolysis_kcal_per_mol": 103.6}
{"bond": "C-F", "radicals_formed": "C=C[CH]OC(=O)CCN + [F]", "enthalpy_of_homolysis_kcal_per_mol": 100.8}
{"bond": "C-O", "radicals_formed": "C=C[CH]F + NCCC([O])=O", "enthalpy_of_homolysis_kcal_per_mol": 79.1}
{"bond": "C-O", "radicals_formed": "C=CC([O])F + NCC[C]=O", "enthalpy_of_homolysis_kcal_per_mol": 96.4}
{"bond": "C-C", "radicals_formed": "C=CC(F)O[C]=O + [CH2]CN", "enthalpy_of_homolysis_kcal_per_mol": 95.2}
{"bond": "C-C", "radicals_formed": "[CH2]C(=O)OC(F)C=C + [CH2]N", "enthalpy_of_homolysis_kcal_per_mol": 79.8}
{"bond": "C-N", "radicals_formed": "[CH2]CC(=O)OC(F)C=C + [NH2]", "enthalpy_of_homolysis_kcal_per_mol": 86.5}
{"bond": "C-H", "radicals_formed": "[CH]=CC(F)OC(=O)CCN + [H]", "enthalpy_of_homolysis_kcal_per_mol": 112.0}
{"bond": "C-H", "radicals_formed": "C=[C]C(F)OC(=O)CCN + [H]", "enthalpy_of_homolysis_kcal_per_mol": 111.5}
{"bond": "C-H", "radicals_formed": "C=C[C](F)OC(=O)CCN + [H]", "enthalpy_of_homolysis_kcal_per_mol": 89.2}
{"bond": "C-H", "radicals_formed": "C=CC(F)OC(=O)[CH]CN + [H]", "enthalpy_of_homolysis_kcal_per_mol": 95.8}
{"bond": "C-H", "radicals_formed": "C=CC(F)OC(=O)C[CH]N + [H]", "enthalpy_of_homolysis_kcal_per_mol": 92.4}
{"bond": "N-H", "radicals_formed": "C=CC(F)OC(=O)CC[NH] + [H]", "enthalpy_of_homolysis_kcal_per_mol": 100.9}

CC(=O)Nc1cc2cccc(S)c2[nH]1

{"bond": "C-C", "radicals_formed": "[CH3] + O=[C]Nc1cc2cccc(S)c2[nH]1", "enthalpy_of_homolysis_kcal_per_mol": 90.6}
{"bond": "C-N", "radicals_formed": "C[C]=O + [NH]c1cc2cccc(S)c2[nH]1", "enthalpy_of_homolysis_kcal_per_mol": 75.7}
{"bond": "C-N", "radicals_formed": "CC([NH])=O + Sc1cccc2c[c][nH]c12", "enthalpy_of_homolysis_kcal_per_mol": 119.0}
{"bond": "C-S", "radicals_formed": "CC(=O)Nc1cc2ccc[c]c2[nH]1 + [SH]", "enthalpy_of_homolysis_kcal_per_mol": 89.9}
{"bond": "C-H", "radicals_formed": "[CH2]C(=O)Nc1cc2cccc(S)c2[nH]1 + [H]", "enthalpy_of_homolysis_kcal_per_mol": 97.6}
{"bond": "N-H", "radicals_formed": "CC(=O)[N]c1cc2cccc(S)c2[nH]1 + [H]", "enthalpy_of_homolysis_kcal_per_mol": 84.8}
{"bond": "C-H", "radicals_formed": "CC(=O)Nc1[c]c2cccc(S)c2[nH]1 + [H]", "enthalpy_of_homolysis_kcal_per_mol": 120.4}
{"bond": "C-H", "radicals_formed": "CC(=O)Nc1cc2[c]ccc(S)c2[nH]1 + [H]", "enthalpy_of_homolysis_kcal_per_mol": 113.2}
{"bond": "C-H", "radicals_formed": "CC(=O)Nc1cc2c[c]cc(S)c2[nH]1 + [H]", "enthalpy_of_homolysis_kcal_per_mol": 112.9}
{"bond": "C-H", "radicals_formed": "CC(=O)Nc1cc2cc[c]c(S)c2[nH]1 + [H]", "enthalpy_of_homolysis_kcal_per_mol": 114.0}
{"bond": "S-H", "radicals_formed": "CC(=O)Nc1cc2cccc([S])c2[nH]1 + [H]", "enthalpy_of_homolysis_kcal_per_mol": 76.8}
{"bond": "N-H", "radicals_formed": "CC(=O)NC1=Cc2cccc(S)c2[N]1 + [H]", "enthalpy_of_homolysis_kcal_per_mol": 88.4}